Conformers (calculated, gas phase, atoms numbered as in the SMILES, hydrogens last, machine-learned potential, ±0.4 kJ/mol)

CCc1nccc2nn(C(=O)Cc3noc(F)n3)c(C)c12

conformer,shape,ΔE (kJ/mol)
1,C1-C2-C3-N4 102°; N8-N9-C10-O11 -179°; N9-C10-C12-C13 173°; C10-C12-C13-N14 106°,0.00
2,C1-C2-C3-N4 100°; N8-N9-C10-O11 176°; N9-C10-C12-C13 -173°; C10-C12-C13-N14 -108°,0.00
3,C1-C2-C3-N4 1°; N8-N9-C10-O11 -179°; N9-C10-C12-C13 173°; C10-C12-C13-N14 106°,0.26
4,C1-C2-C3-N4 102°; N8-N9-C10-O11 -172°; N9-C10-C12-C13 61°; C10-C12-C13-N14 -151°,2.38
5,C1-C2-C3-N4 -102°; N8-N9-C10-O11 172°; N9-C10-C12-C13 -67°; C10-C12-C13-N14 -22°,2.74

NS(=O)(=O)[C@@H]1CCCCCC[C@@H]1CCCCOC(=O)c1ncns1

conformer,shape,ΔE (kJ/mol)
1,H25-N1-S2-O3 16°; N1-S2-C5-C6 -180°; C11-C12-C13-C14 62°; C12-C13-C14-C15 169°; C13-C14-C15-C16 -68°; hydrogen bond N1-H···O19 2.04 Å,0.00
2,H25-N1-S2-O3 -124°; N1-S2-C5-C6 -62°; C11-C12-C13-C14 73°; C12-C13-C14-C15 60°; C13-C14-C15-C16 64°,2.90
3,H25-N1-S2-O3 -120°; N1-S2-C5-C6 -63°; C11-C12-C13-C14 -68°; C12-C13-C14-C15 176°; C13-C14-C15-C16 -67°,9.73
4,H25-N1-S2-O3 6°; N1-S2-C5-C6 -66°; C11-C12-C13-C14 54°; C12-C13-C14-C15 61°; C13-C14-C15-C16 180°,13.18
5,H25-N1-S2-O3 -7°; N1-S2-C5-C6 -46°; C11-C12-C13-C14 64°; C12-C13-C14-C15 -177°; C13-C14-C15-C16 90°,13.63

O=[N+]([O-])[C@@H](N[C@H]1CCCNC1)c1cc(OC(F)(F)F)c(Cl)cn1

conformer,shape,ΔE (kJ/mol)
1,O1-N2-C4-N5 -27°; N2-C4-N5-C6 -61°; C4-N5-C6-C7 163°; N2-C4-C12-C13 86°; C13-C14-O15-C16 79°; N5 on C6 equatorial,0.00
2,O1-N2-C4-N5 132°; N2-C4-N5-C6 -65°; C4-N5-C6-C7 158°; N2-C4-C12-C13 -153°; C13-C14-O15-C16 3°; N5 on C6 equatorial,2.49
3,O1-N2-C4-N5 130°; N2-C4-N5-C6 -75°; C4-N5-C6-C7 71°; N2-C4-C12-C13 -150°; C13-C14-O15-C16 79°; N5 on C6 equatorial,7.53
4,O1-N2-C4-N5 145°; N2-C4-N5-C6 -69°; C4-N5-C6-C7 -51°; N2-C4-C12-C13 84°; C13-C14-O15-C16 -77°; N5 on C6 equatorial,9.54
5,O1-N2-C4-N5 144°; N2-C4-N5-C6 -71°; C4-N5-C6-C7 72°; N2-C4-C12-C13 84°; C13-C14-O15-C16 79°; N5 on C6 equatorial,9.56